Bond strengths (computed, gas phase, 298.15 K, ±2 kJ/mol):

O=CCC(=O)C(=O)C[N+](=O)[O-]:

{"bond": "C-H", "radicals_formed": "O=CCC(=O)C(=O)[CH][N+](=O)[O-] + [H] (hydrogen atom)", "bond_dissociation_enthalpy_kj_per_mol": 406.5}
{"bond": "C-H", "radicals_formed": "O=C[CH]C(=O)C(=O)C[N+](=O)[O-] + [H] (hydrogen atom)", "bond_dissociation_enthalpy_kj_per_mol": 379.0}
{"bond": "C-H", "radicals_formed": "O=[C]CC(=O)C(=O)C[N+](=O)[O-] + [H] (hydrogen atom)", "bond_dissociation_enthalpy_kj_per_mol": 376.5}
{"bond": "C-C", "radicals_formed": "O=[C]C(=O)CC=O + [CH2][N+](=O)[O-]", "bond_dissociation_enthalpy_kj_per_mol": 327.7}
{"bond": "C-C", "radicals_formed": "O=[C]CC=O + O=[C]C[N+](=O)[O-]", "bond_dissociation_enthalpy_kj_per_mol": 314.0}
{"bond": "C-C", "radicals_formed": "[CH2]C=O + O=[C]C(=O)C[N+](=O)[O-]", "bond_dissociation_enthalpy_kj_per_mol": 312.8}
{"bond": "C-C", "radicals_formed": "[CH]=O (formyl radical) + [CH2]C(=O)C(=O)C[N+](=O)[O-]", "bond_dissociation_enthalpy_kj_per_mol": 311.9}
{"bond": "C-N", "radicals_formed": "[CH2]C(=O)C(=O)CC=O + O=[N+][O-]", "bond_dissociation_enthalpy_kj_per_mol": 203.8}

CS(=O)CSC(=O)Cc1ccccc1:

{"bond": "C-H", "radicals_formed": "CS(=O)CSC(=O)Cc1cc[c]cc1 + [H] (hydrogen atom)", "bond_dissociation_enthalpy_kj_per_mol": 472.9}
{"bond": "C-H", "radicals_formed": "CS(=O)CSC(=O)Cc1c[c]ccc1 + [H] (hydrogen atom)", "bond_dissociation_enthalpy_kj_per_mol": 471.7}
{"bond": "C-H", "radicals_formed": "CS(=O)CSC(=O)Cc1[c]cccc1 + [H] (hydrogen atom)", "bond_dissociation_enthalpy_kj_per_mol": 470.4}
{"bond": "C-H", "radicals_formed": "[CH2]S(=O)CSC(=O)Cc1ccccc1 + [H] (hydrogen atom)", "bond_dissociation_enthalpy_kj_per_mol": 424.6}
{"bond": "C-C", "radicals_formed": "[CH2]C(=O)SCS(C)=O + [c]1ccccc1 (phenyl radical)", "bond_dissociation_enthalpy_kj_per_mol": 408.6}
{"bond": "C-H", "radicals_formed": "CS(=O)[CH]SC(=O)Cc1ccccc1 + [H] (hydrogen atom)", "bond_dissociation_enthalpy_kj_per_mol": 401.9}
{"bond": "C-H", "radicals_formed": "CS(=O)CSC(=O)[CH]c1ccccc1 + [H] (hydrogen atom)", "bond_dissociation_enthalpy_kj_per_mol": 347.7}
{"bond": "C-S", "radicals_formed": "[CH2]S(C)=O + O=C([S])Cc1ccccc1", "bond_dissociation_enthalpy_kj_per_mol": 321.6}
{"bond": "C-S", "radicals_formed": "CS(=O)C[S] + O=[C]Cc1ccccc1", "bond_dissociation_enthalpy_kj_per_mol": 318.1}
{"bond": "C-C", "radicals_formed": "CS(=O)CS[C]=O + [CH2]c1ccccc1 (benzyl radical)", "bond_dissociation_enthalpy_kj_per_mol": 298.8}
{"bond": "C-S", "radicals_formed": "[CH3] (methyl radical) + O=[S]CSC(=O)Cc1ccccc1", "bond_dissociation_enthalpy_kj_per_mol": 229.9}
{"bond": "C-S", "radicals_formed": "C[S]=O + [CH2]SC(=O)Cc1ccccc1", "bond_dissociation_enthalpy_kj_per_mol": 198.5}

C=CC(C=O)C(F)F:

{"bond": "C-F", "radicals_formed": "C=CC([CH]F)C=O + [F] (fluorine atom)", "bond_dissociation_enthalpy_kj_per_mol": 503.9}
{"bond": "C-H", "radicals_formed": "[CH]=CC(C=O)C(F)F + [H] (hydrogen atom)", "bond_dissociation_enthalpy_kj_per_mol": 465.4}
{"bond": "C-H", "radicals_formed": "C=[C]C(C=O)C(F)F + [H] (hydrogen atom)", "bond_dissociation_enthalpy_kj_per_mol": 455.3}
{"bond": "C-H", "radicals_formed": "C=CC(C=O)[C](F)F + [H] (hydrogen atom)", "bond_dissociation_enthalpy_kj_per_mol": 426.7}
{"bond": "C-C", "radicals_formed": "[CH]=C (vinyl radical) + O=C[CH]C(F)F", "bond_dissociation_enthalpy_kj_per_mol": 390.3}
{"bond": "C-H", "radicals_formed": "C=CC([C]=O)C(F)F + [H] (hydrogen atom)", "bond_dissociation_enthalpy_kj_per_mol": 376.4}
{"bond": "C-H", "radicals_formed": "C=C[C](C=O)C(F)F + [H] (hydrogen atom)", "bond_dissociation_enthalpy_kj_per_mol": 340.9}
{"bond": "C-C", "radicals_formed": "C=C[CH]C=O + F[CH]F", "bond_dissociation_enthalpy_kj_per_mol": 301.5}
{"bond": "C-C", "radicals_formed": "C=C[CH]C(F)F + [CH]=O (formyl radical)", "bond_dissociation_enthalpy_kj_per_mol": 281.3}